Conformers (computed, gas phase, atoms numbered as in the SMILES, hydrogens last, from a machine-learned potential, ±0.1 kcal/mol)

**CS/C=C/c1cccc(C(F)(F)F)c1**

conformer: shape | ΔE (kcal/mol)
1: C1-S2-C3-C4 151°; C3-C4-C5-C6 162°; C8-C9-C10-F11 -24° | 0.00
2: C1-S2-C3-C4 160°; C3-C4-C5-C6 -179°; C8-C9-C10-F11 -143° | 0.14
3: C1-S2-C3-C4 -148°; C3-C4-C5-C6 19°; C8-C9-C10-F11 0° | 0.16
4: C1-S2-C3-C4 148°; C3-C4-C5-C6 -21°; C8-C9-C10-F11 -157° | 0.16
5: C1-S2-C3-C4 175°; C3-C4-C5-C6 14°; C8-C9-C10-F11 -92° | 0.46

**CS/C=C\c1cccc(C(F)(F)F)c1**

1: C1-S2-C3-C4 -167°; C3-C4-C5-C6 -20°; C8-C9-C10-F11 -40° | 0.00
2: C1-S2-C3-C4 -168°; C3-C4-C5-C6 158°; C8-C9-C10-F11 -98° | 0.07
3: C1-S2-C3-C4 39°; C3-C4-C5-C6 35°; C8-C9-C10-F11 -89° | 2.45
4: C1-S2-C3-C4 -34°; C3-C4-C5-C6 -39°; C8-C9-C10-F11 -57° | 2.45

**FCCO[SiH2]Cl**

1: F1-C2-C3-O4 67°; C2-C3-O4-Si5 -109°; C3-O4-Si5-Cl6 -67° | 0.00
2: F1-C2-C3-O4 -70°; C2-C3-O4-Si5 154°; C3-O4-Si5-Cl6 62° | 0.04
3: F1-C2-C3-O4 69°; C2-C3-O4-Si5 -72°; C3-O4-Si5-Cl6 94° | 0.43
4: F1-C2-C3-O4 63°; C2-C3-O4-Si5 -78°; C3-O4-Si5-Cl6 -143° | 0.49
5: F1-C2-C3-O4 179°; C2-C3-O4-Si5 178°; C3-O4-Si5-Cl6 59° | 0.68

**CC(=O)c1cc(C=O)ccn1**

1: C1-C2-C4-C5 -180°; C5-C6-C7-O8 180° | 0.00
2: C1-C2-C4-C5 -179°; C5-C6-C7-O8 0° | 0.91
3: C1-C2-C4-C5 0°; C5-C6-C7-O8 -1° | 5.70

**CSc1cc(-c2ccccc2)nc(C(C)C)n1**

1: C1-S2-C3-C4 -179°; C4-C5-C6-C7 156°; N12-C13-C14-C15 122° | 0.00
2: C1-S2-C3-C4 178°; C4-C5-C6-C7 25°; N12-C13-C14-C15 -59° | 0.10
3: C1-S2-C3-C4 -179°; C4-C5-C6-C7 -25°; N12-C13-C14-C15 -82° | 0.15

**NCc1cnc(Cl)c(O)c1/C=C/[C@H]1CCCN1**

1: H18-N1-C2-C3 -59°; N1-C2-C3-C4 109°; C6-C8-O9-H23 -2°; C8-C10-C11-C12 24°; C11-C12-C13-C14 120° | 0.00
2: H18-N1-C2-C3 -64°; N1-C2-C3-C4 -110°; C6-C8-O9-H23 -2°; C8-C10-C11-C12 23°; C11-C12-C13-C14 -110° | 0.05
3: H18-N1-C2-C3 173°; N1-C2-C3-C4 -94°; C6-C8-O9-H23 -1°; C8-C10-C11-C12 144°; C11-C12-C13-C14 -112° | 0.45
4: H18-N1-C2-C3 -61°; N1-C2-C3-C4 -114°; C6-C8-O9-H23 1°; C8-C10-C11-C12 -134°; C11-C12-C13-C14 118° | 0.77
5: H18-N1-C2-C3 -54°; N1-C2-C3-C4 110°; C6-C8-O9-H23 3°; C8-C10-C11-C12 -23°; C11-C12-C13-C14 -131° | 0.90